## Electron affinities of radicals (calculated, gas phase, 298.15 K, ±0.5 kcal/mol)

radical: anion; electron affinity (kcal/mol)
[CH2]C(=O)NC=CCNC(C)=O: [CH2-]C(=O)NC=CCNC(C)=O; 43.4
CC(=O)[N]C=CCNC(C)=O: CC(=O)[N-]C=CCNC(C)=O; 69.2
CC(=O)[N]CC=CNC(C)=O: CC(=O)[N-]CC=CNC(C)=O; 76.8
[CH2]C(=O)NCC=CNC(C)=O: [CH2-]C(=O)NCC=CNC(C)=O; 50.5
[CH2]C(=O)NC=CCOC(C)=O: [CH2-]C(=O)NC=CCOC(C)=O; 44.8
CC(=O)[N]C=CCOC(C)=O: CC(=O)[N-]C=CCOC(C)=O; 62.8
[CH2]C(=O)OCC=CNC(C)=O: [CH2-]C(=O)OCC=CNC(C)=O; 55.1
[CH2]C(=O)NC=CCc1ccc(Cl)cc1: [CH2-]C(=O)NC=CCc1ccc(Cl)cc1; 47.5
CC(=O)[N]C=CCc1ccc(Cl)cc1: CC(=O)[N-]C=CCc1ccc(Cl)cc1; 62.3
[CH2]C(=O)NCC=CC#N: [CH2-]C(=O)NCC=CC#N; 46.4
CC(=O)[N]CC=CC#N: CC(=O)[N-]CC=CC#N; 75.6
[CH2]C(=O)NCC=CC(C)(C)C: [CH2-]C(=O)NCC=CC(C)(C)C; 37.2
CC(=O)[N]CC=CC(C)(C)C: CC(=O)[N-]CC=CC(C)(C)C; 63.1
[CH2]C(=O)NCC=CC(C)C: [CH2-]C(=O)NCC=CC(C)C; 36.9
CC(=O)[N]CC=CC(C)C: CC(=O)[N-]CC=CC(C)C; 63.6
[CH2]C(=O)NCC=CC(F)(F)F: [CH2-]C(=O)NCC=CC(F)(F)F; 44.2
CC(=O)[N]CC=CC(F)(F)F: CC(=O)[N-]CC=CC(F)(F)F; 72.3
[CH2]C(=O)NCC=CC(N)=O: [CH2-]C(=O)NCC=CC(N)=O; 50.7
CC(=O)[N]CC=CC(N)=O: CC(=O)[N-]CC=CC(N)=O; 79.6
CC(=O)NCC=CC([NH])=O: CC(=O)NCC=CC([NH-])=O; 77.9